Bond lengths and angles of C=CCC(=O)O[C@@H](C=C)C(C)=O, computed (isolated molecules, atoms numbered as in the SMILES, hydrogens last)

| bond | length (Å) |
| --- | --- |
| C1=C2 | 1.331 |
| C2-C3 | 1.495 |
| C3-C4 | 1.505 |
| C4=O5 | 1.204 |
| C4-O6 | 1.348 |
| O6-C7 | 1.427 |
| C7-C8 | 1.494 |
| C8=C9 | 1.331 |
| C7-C10 | 1.536 |
| C10-C11 | 1.500 |
| C10=O12 | 1.206 |
| C1-H13 | 1.080 |
| C1-H14 | 1.082 |
| C2-H15 | 1.082 |
| C3-H16 | 1.094 |
| C3-H17 | 1.089 |
| C7-H18 | 1.090 |
| C8-H19 | 1.083 |
| C9-H20 | 1.080 |
| C9-H21 | 1.082 |
| C11-H22 | 1.091 |
| C11-H23 | 1.090 |
| C11-H24 | 1.085 |

| angle | value (degrees) |
| --- | --- |
| C1-C2-C3 | 123.4 |
| C2-C3-C4 | 112.6 |
| C3-C4-O5 | 126.0 |
| C3-C4-O6 | 111.0 |
| O5-C4-O6 | 123.0 |
| C4-O6-C7 | 113.7 |
| O6-C7-C8 | 107.5 |
| O6-C7-C10 | 110.0 |
| C8-C7-C10 | 109.2 |
| C7-C8-C9 | 123.1 |
| C7-C10-C11 | 115.5 |
| C7-C10-O12 | 120.6 |
| C11-C10-O12 | 123.9 |